## Conformers of O=C(O)c1ccc(Oc2nnsn2)cc1, computed (isolated molecules, atoms numbered as in the SMILES, hydrogens last, machine-learned potential, ±0.1 kcal/mol)

conformer  shape                                                                     energy above the lowest (kcal/mol)
1          O1-C2-O3-H16 0°; O1-C2-C4-C5 0°; C6-C7-O8-C9 61°; C7-O8-C9-N10 -174°      0.00
2          O1-C2-O3-H16 0°; O1-C2-C4-C5 1°; C6-C7-O8-C9 -118°; C7-O8-C9-N10 -176°    0.04
3          O1-C2-O3-H16 0°; O1-C2-C4-C5 0°; C6-C7-O8-C9 -52°; C7-O8-C9-N10 -22°      0.70
4          O1-C2-O3-H16 172°; O1-C2-C4-C5 159°; C6-C7-O8-C9 59°; C7-O8-C9-N10 -174°  6.50
5          O1-C2-O3-H16 -172°; O1-C2-C4-C5 19°; C6-C7-O8-C9 55°; C7-O8-C9-N10 20°    7.13